Isomers, calculated (isolated molecules, 298.15 K)

C15H21N3S2 (±0.3 kcal/mol):

isomer	relative enthalpy (kcal/mol)
CN(c1cccnn1)[C@@]12CCC[C@@H]1[C@H]1CCCS[C@@H]1S2	0.0
CN(c1cccnn1)[C@@]12CCC[C@@H]1[C@@H]1CCCS[C@@H]1S2	3.4
CN(c1cccnn1)[C@@]12CCC[C@H]1[C@@H]1CCCS[C@@H]1S2	13.3
CN(c1cccnn1)[C@@]12CCC[C@H]1[C@@H]1CCCS[C@H]1S2	16.2

C6H7F3O2 (±0.2 kcal/mol):

isomer	relative enthalpy (kcal/mol)
OC/C=C/C=C\OC(F)(F)F	0.0
OC/C=C/C=C/OC(F)(F)F	0.4
OC/C=C\C=C/OC(F)(F)F	1.7
OC/C=C\C=C\OC(F)(F)F	2.0

C9H11F5N2O2 (±0.3 kcal/mol):

isomer	relative enthalpy (kcal/mol)
O=CC(F)(F)[C@@H]1CCN(/C=C(\NO)C(F)(F)F)C1	0.0
O=CC(F)(F)[C@@H]1CCN(/C=C(/NO)C(F)(F)F)C1	4.9

C11H17NO (±0.6 kcal/mol):

isomer	relative enthalpy (kcal/mol)
CC[C@@](N)(O)Cc1ccc(C)cc1	0.0
CCC[C@@](N)(O)c1ccc(C)cc1	2.5
CC(C)C[C@@H](O)c1ccc(N)cc1	6.0
CN(C)[C@@H](O)CCc1ccccc1	19.7
Cc1ccc([C@@H](O)CN(C)C)cc1	20.2
CC(=O)N/C=C/C=C/C=C/C(C)C	26.6
CC(=O)C/C=C/C=C/C=C/N(C)C	50.6
C=C[C@@H](N/C=C\CC(C)=O)C(=C)C	51.3

C10H15N5O3S (±0.3 kcal/mol):

isomer	relative enthalpy (kcal/mol)
CS(=O)(=O)[C@@H]1CCNC[C@@H]1NC(=O)c1cncnn1	0.0
CS(=O)(=O)[C@@H]1CCNC[C@H]1NC(=O)c1cncnn1	1.2

C6H12N2O (±0.19 kcal/mol):

isomer	relative enthalpy (kcal/mol)
C1C[C@@H]2COCN[C@@H]2N1	0.0
C1C[C@@H]2COCN[C@H]2N1	6.1

C14H14N2 (±0.3 kcal/mol):

isomer	relative enthalpy (kcal/mol)
N#CC[C@H]1C=C[C@@H](c2ccc(N)cc2)C=C1	0.0
N#CC[C@H]1C=C[C@H](c2ccc(N)cc2)C=C1	0.5

C13H18N6O2 (±0.3 kcal/mol):

isomer	relative enthalpy (kcal/mol)
c1n[nH]nc1OC[C@@H]1CO[C@H]2CCc3[nH]nnc3C[C@@H]2C1	0.0
c1n[nH]nc1OC[C@@H]1CO[C@H]2CCc3[nH]nnc3C[C@H]2C1	0.3
c1n[nH]nc1OC[C@@H]1CO[C@@H]2CCc3[nH]nnc3C[C@@H]2C1	4.1
c1n[nH]nc1OC[C@@H]1CO[C@@H]2CCc3[nH]nnc3C[C@H]2C1	4.1